Conformers, computed (gas phase, atoms numbered as in the SMILES, hydrogens last, from a machine-learned potential, ±0.4 kJ/mol)

CO/C(Cc1ccc(C#N)cc1)=N/CCl

| conformer | shape | energy above the lowest (kJ/mol) |
| --- | --- | --- |
| 1 | C1-O2-C3-C4 -178°; O2-C3-C4-C5 98°; C3-C4-C5-C6 126°; C3-N13-C14-Cl15 -80° | 0.0 |
| 2 | C1-O2-C3-C4 179°; O2-C3-C4-C5 -53°; C3-C4-C5-C6 -77°; C3-N13-C14-Cl15 -79° | 1.2 |

CO/C(Cc1ccc(C#N)cc1)=N\CCl

| conformer | shape | energy above the lowest (kJ/mol) |
| --- | --- | --- |
| 1 | C1-O2-C3-C4 7°; O2-C3-C4-C5 74°; C3-C4-C5-C6 36°; C3-N13-C14-Cl15 -78° | 0.0 |
| 2 | C1-O2-C3-C4 -11°; O2-C3-C4-C5 -74°; C3-C4-C5-C6 134°; C3-N13-C14-Cl15 -78° | 3.2 |
| 3 | C1-O2-C3-C4 -4°; O2-C3-C4-C5 -79°; C3-C4-C5-C6 -51°; C3-N13-C14-Cl15 173° | 5.0 |

C#Cc1cc2nnoc2cc1C(=O)O

| conformer | shape | energy above the lowest (kJ/mol) |
| --- | --- | --- |
| 1 | C10-C11-C12-O13 -160°; C11-C12-O14-H18 -178° | 0.0 |
| 2 | C10-C11-C12-O13 23°; C11-C12-O14-H18 179° | 1.5 |
| 3 | C10-C11-C12-O13 0°; C11-C12-O14-H18 0° | 5.0 |

COc1ccc(CC(=O)OC(C)=O)cc1

| conformer | shape | energy above the lowest (kJ/mol) |
| --- | --- | --- |
| 1 | C1-O2-C3-C4 -180°; C5-C6-C7-C8 -63°; C6-C7-C8-O9 134°; C7-C8-O10-C11 -44°; C8-O10-C11-C12 159° | 0.0 |
| 2 | C1-O2-C3-C4 0°; C5-C6-C7-C8 -66°; C6-C7-C8-O9 130°; C7-C8-O10-C11 -44°; C8-O10-C11-C12 161° | 0.6 |
| 3 | C1-O2-C3-C4 -180°; C5-C6-C7-C8 78°; C6-C7-C8-O9 -102°; C7-C8-O10-C11 -160°; C8-O10-C11-C12 38° | 3.4 |
| 4 | C1-O2-C3-C4 0°; C5-C6-C7-C8 -83°; C6-C7-C8-O9 101°; C7-C8-O10-C11 161°; C8-O10-C11-C12 -39° | 3.6 |
| 5 | C1-O2-C3-C4 2°; C5-C6-C7-C8 -93°; C6-C7-C8-O9 -93°; C7-C8-O10-C11 178°; C8-O10-C11-C12 -34° | 7.5 |

C[C@H]1C[C@H](C)[C@H](Nc2ccccc2CN)CN1

| conformer | shape | energy above the lowest (kJ/mol) |
| --- | --- | --- |
| 1 | C4-C6-N7-C8 164°; C6-N7-C8-C9 -13°; C12-C13-C14-N15 122°; C13-C14-N15-H36 -178°; C1 on C2 equatorial; C5 on C4 axial; N7 on C6 equatorial; hydrogen bond N7-H···N15 2.09 Å | 0.0 |
| 2 | C4-C6-N7-C8 151°; C6-N7-C8-C9 11°; C12-C13-C14-N15 -122°; C13-C14-N15-H36 61°; C1 on C2 equatorial; C5 on C4 axial; N7 on C6 equatorial; hydrogen bond N7-H···N15 2.08 Å | 5.1 |
| 3 | C4-C6-N7-C8 171°; C6-N7-C8-C9 -10°; C12-C13-C14-N15 122°; C13-C14-N15-H36 -179°; hydrogen bond N7-H···N15 2.10 Å | 19.7 |
| 4 | C4-C6-N7-C8 53°; C6-N7-C8-C9 -140°; C12-C13-C14-N15 -119°; C13-C14-N15-H36 55°; C1 on C2 equatorial; C5 on C4 axial; N7 on C6 equatorial | 29.2 |
| 5 | C4-C6-N7-C8 154°; C6-N7-C8-C9 10°; C12-C13-C14-N15 -121°; C13-C14-N15-H36 178°; hydrogen bond N7-H···N15 2.09 Å | 35.2 |

C[C@H]1C[C@H](C)[C@@H](Nc2ccccc2CN)CN1

| conformer | shape | energy above the lowest (kJ/mol) |
| --- | --- | --- |
| 1 | C4-C6-N7-C8 -156°; C6-N7-C8-C9 -11°; C12-C13-C14-N15 121°; C13-C14-N15-H36 -62°; hydrogen bond N7-H···N15 2.09 Å | 0.0 |
| 2 | C4-C6-N7-C8 -169°; C6-N7-C8-C9 14°; C12-C13-C14-N15 -122°; C13-C14-N15-H36 178°; hydrogen bond N7-H···N15 2.09 Å | 5.2 |
| 3 | C4-C6-N7-C8 -164°; C6-N7-C8-C9 -86°; C12-C13-C14-N15 -116°; C13-C14-N15-H36 177°; C1 on C2 axial; C5 on C4 equatorial; N7 on C6 equatorial; hydrogen bond N7-H···N15 2.19 Å | 8.3 |
| 4 | C4-C6-N7-C8 -170°; C6-N7-C8-C9 16°; C12-C13-C14-N15 -122°; C13-C14-N15-H36 178°; hydrogen bond N7-H···N15 2.09 Å | 9.9 |
| 5 | C4-C6-N7-C8 -146°; C6-N7-C8-C9 -17°; C12-C13-C14-N15 4°; C13-C14-N15-H36 -175°; C1 on C2 axial; C5 on C4 equatorial; N7 on C6 equatorial | 10.2 |